# Computed heats of reaction (isolated molecules, 298.15 K, from a machine-learned potential, ±2 kJ/mol)

{"reaction": "OCCSCCl + ClCl → OC(Cl)CSCCl + Cl", "delta_h_kj_per_mol": -142, "gibbs_energy_of_reaction_kj_per_mol": -138}
{"reaction": "OCCSCF + ClCl → OCC(Cl)SCF + Cl", "delta_h_kj_per_mol": -120, "gibbs_energy_of_reaction_kj_per_mol": -118}
{"reaction": "OCCSCS → C=CSCS + O", "delta_h_kj_per_mol": 42, "gibbs_energy_of_reaction_kj_per_mol": -6}
{"reaction": "OCSCC1CC1 + OO → O=S(CO)CC1CC1 + O", "delta_h_kj_per_mol": -218, "gibbs_energy_of_reaction_kj_per_mol": -211}
{"reaction": "OCSCF → O=CSCF + [H][H]", "delta_h_kj_per_mol": 55, "gibbs_energy_of_reaction_kj_per_mol": 20}
{"reaction": "OCSCO + ClCl → OCSC(O)Cl + Cl", "delta_h_kj_per_mol": -125, "gibbs_energy_of_reaction_kj_per_mol": -123}
{"reaction": "OCSCS + ClCl → OC(Cl)SCS + Cl", "delta_h_kj_per_mol": -133, "gibbs_energy_of_reaction_kj_per_mol": -126}
{"reaction": "SCSCBr + OO → O=S(CS)CBr + O", "delta_h_kj_per_mol": -214, "gibbs_energy_of_reaction_kj_per_mol": -207}